**Geometry (calculated, isolated molecules, Å, at the energy minimum)**

CN(C)C/C=C\c1cccc(F)c1, C11H14FN:

27
CN(C)C/C=C\c1cccc(F)c1 C11H14FN
C 3.3101 -1.1583 -1.4483
H -2.6125 0.8118 -0.4841
H -2.5516 -1.2882 0.6709
H -0.6903 3.4612 1.1209
H -1.6169 2.0832 2.7991
C 0.7344 -1.5401 -0.3912
C -0.6135 -1.7908 0.1384
H -0.8089 -2.8192 0.4217
C 1.3853 -0.3125 -0.2274
H -0.4122 2.8244 -0.5042
N -1.1261 1.4358 0.8813
H 4.2989 -0.9804 -1.8434
C -1.6198 -0.9138 0.2645
H 3.1586 -3.1871 -2.1180
C 1.3960 -2.5746 -1.0629
C 2.6501 -0.1559 -0.7618
H -2.0697 3.1518 0.0452
F 3.2717 1.0262 -0.5978
H -0.9381 0.6428 -1.0218
H -3.0265 1.6340 1.8166
H 0.9270 0.4893 0.3372
C -1.9810 1.3790 2.0534
C -1.0781 2.7888 0.3576
H -1.9566 0.3798 2.4835
C -1.5980 0.5255 -0.1604
C 2.6649 -2.3824 -1.5921
H 0.9028 -3.5304 -1.1770

Rotational constants (GHz): 1.287, 0.500, 0.382

CN(C)C/C=C/c1cccc(O)c1, C11H15NO:

28
CN(C)C/C=C/c1cccc(O)c1 C11H15NO
H 2.8313 4.7336 0.1593
H -1.6568 -2.0155 1.5480
C 0.9157 3.9919 -0.5071
C 0.3476 1.7445 0.1860
H -2.8490 -3.7557 -0.4468
H 1.8359 0.7773 1.4145
H -1.5772 0.8645 -0.2667
N -0.9266 -2.8832 -0.1755
H -1.4687 -4.8685 -0.5123
C 0.0277 2.9208 -0.4927
H -0.3407 -3.4861 -2.0827
H 3.7455 1.8638 1.9271
H -1.9890 -4.2066 1.0410
C -1.8605 -3.9820 -0.0166
O 3.6522 2.7100 1.4848
C -0.6061 0.6294 0.1584
H -2.3413 -1.3160 0.0753
C 2.1306 3.9119 0.1545
H -0.0143 -1.7894 -1.7080
H -1.6698 -2.3073 -2.0823
C 2.4498 2.7420 0.8405
H 0.5811 -0.9134 0.9724
C 1.5711 1.6701 0.8614
H 0.6572 4.8965 -1.0388
C -0.7300 -2.5992 -1.5860
C -0.3853 -0.6209 0.5770
H -0.9174 2.9919 -1.0137
C -1.4133 -1.7044 0.5289

Rotational constants (GHz): 1.966, 0.298, 0.276

CN(C)c1cccc(/C=C\CC(C)(C)C)c1, C15H23N:

39
CN(C)c1cccc(/C=C\CC(C)(C)C)c1 C15H23N
H 2.3470 2.2523 -2.9457
C 0.4690 2.1100 -1.8717
H 0.7247 -4.3397 2.7565
H 2.3771 3.0017 -1.3465
H 0.2159 4.2674 -1.8607
H 0.3735 -0.0157 -2.2919
H 0.2918 1.0121 -3.7287
N 0.6699 -2.2450 2.6678
H 1.9809 -0.6035 2.3248
H 2.4205 1.2414 -1.4995
H -3.2679 1.0195 0.1847
C -0.8178 -3.0854 0.9316
H -1.1778 3.3878 -2.4998
C 1.3984 -3.4958 2.6228
H 2.1109 -3.5135 3.4429
C 0.0475 1.9403 -0.3969
H 0.4911 2.7591 0.1787
H -1.1136 0.8530 -2.6683
C -0.0258 0.9192 -2.6889
C -2.2717 -1.5687 -0.2670
H -0.3493 0.1223 1.9311
C -0.2753 -2.0217 1.6710
H -0.4842 -4.0972 1.0975
H 1.9431 -3.6345 1.6808
H 0.4860 1.0120 -0.0307
H 0.2817 3.5506 -3.4723
C -0.7373 -0.7261 1.3897
C 1.9940 2.1545 -1.9179
C -1.4343 1.9329 -0.1820
H 2.1397 -1.4388 3.8819
C -1.7182 -0.4923 0.4273
C -0.0890 3.4049 -2.4566
H -1.9486 2.8709 -0.3607
C -2.1930 0.8790 0.1465
H -3.0395 -1.3971 -1.0090
H -2.2167 -3.6900 -0.5605
C -1.8074 -2.8516 -0.0136
H 0.7749 -0.3715 3.6015
C 1.4295 -1.1029 3.1315

Rotational constants (GHz): 0.812, 0.292, 0.257

CN(C)c1cccc(/C=C/CC(N)=O)c1, C12H16N2O:

31
CN(C)c1cccc(/C=C/CC(N)=O)c1 C12H16N2O
C 1.1240 -1.6393 0.3495
C 0.3017 -0.5045 0.3662
H -0.7483 -0.6049 0.5913
H 0.9531 -4.8852 1.0528
C -1.3865 1.9776 0.0058
H -2.5240 3.2393 -3.3912
C -2.1967 3.2336 -0.0484
H 2.5800 1.9157 -0.3137
H -3.0163 3.2137 0.6681
C 3.0051 -0.1849 -0.1276
H 2.0795 -3.7538 1.8242
C 0.8116 0.7709 0.1131
C 1.5187 -3.9695 0.9071
H -1.4649 -2.5503 0.4721
C -0.7250 -3.0036 1.1296
H -1.9351 1.0443 -0.0639
H -0.9832 -4.0530 1.2389
C -2.8333 3.5321 -1.4013
N 0.5987 -2.9087 0.5512
O -3.8435 4.2004 -1.5018
H 0.4713 2.9125 0.1291
N -2.1715 3.0337 -2.4752
H 3.1747 -2.2929 0.1113
H -1.5725 4.0949 0.1979
H -1.3424 2.4812 -2.3636
C 2.1761 0.9297 -0.1288
H 4.0647 -0.0679 -0.3073
C -0.0506 1.9604 0.0907
H -0.7940 -2.5207 2.1119
H 2.2302 -4.1481 0.1034
C 2.4986 -1.4531 0.1087

Rotational constants (GHz): 1.203, 0.241, 0.214

CN(C)c1cccc(/C=C/CF)c1, C11H14FN:

27
CN(C)c1cccc(/C=C/CF)c1 C11H14FN
C 0.1601 -0.5761 -1.2560
H 0.6887 -1.3900 -3.8303
H -0.0642 2.0614 -1.9798
C 0.3099 -0.3823 -3.6723
H 1.2324 1.9134 -3.1807
C 0.8607 1.5301 -2.2348
C 0.0010 1.1810 2.7985
H -0.4405 0.9162 4.8715
C 0.1379 0.0172 0.0124
H -0.3518 -2.3809 -2.3382
C -0.3312 -1.8901 -1.3783
C -0.7912 -2.5743 -0.2651
H 0.7712 0.2608 -4.4164
C -0.3286 -0.6733 1.1334
H 1.6059 1.7545 -1.4731
H -1.1556 -2.5208 1.8540
H 0.3596 1.8821 2.0550
F -0.8896 2.7894 4.2805
N 0.6704 0.1007 -2.3555
H -1.1588 -3.5841 -0.3841
C -0.7908 -1.9810 0.9909
H 0.4893 1.0287 0.1361
H -0.7737 -0.3903 -3.8387
C -0.0508 1.6781 4.1977
H 0.9291 2.0038 4.5474
H -0.7268 -0.7116 3.2583
C -0.3629 -0.0627 2.4675

Rotational constants (GHz): 1.377, 0.370, 0.299

CN(C)c1cccc(/C=C\CF)c1, C11H14FN:

27
CN(C)c1cccc(/C=C\CF)c1 C11H14FN
C -1.2210 1.0746 1.9957
C 0.1418 -0.4767 0.0990
N -1.9147 0.5986 0.8148
H -0.7595 0.2493 2.5335
C -1.1505 -0.0013 -0.1779
H 2.5171 -2.5535 -1.0700
H -1.3113 -0.9677 -3.4315
H 0.9510 -1.8319 -2.9079
C 3.0544 0.2982 0.8294
H 2.3375 0.9267 0.3057
C 0.3697 -1.3210 -2.1526
C 3.1934 -1.0336 0.1745
H 0.5548 -0.3804 1.0903
H -3.5230 1.8198 1.2711
C -1.6499 -0.1754 -1.4795
C -0.8967 -0.8357 -2.4416
H -0.4399 1.8078 1.7606
H 4.0150 0.8060 0.8872
H -3.7844 0.7800 -0.1178
C -3.0463 1.3969 0.3914
C 2.2570 -1.6179 -0.5871
C 0.9032 -1.1205 -0.8769
H -2.6305 0.1859 -1.7452
H -1.9453 1.5374 2.6600
H -2.7583 2.2154 -0.2797
F 2.5978 0.1633 2.1486
H 4.1387 -1.5445 0.3058

Rotational constants (GHz): 1.069, 0.603, 0.401